Isomers, calculated (gas phase, 298.15 K)

**C8H12O2 (±0.2 kcal/mol)**

isomer	relative enthalpy (kcal/mol)
C#CC[C@@H](O)/C=C/CCO	0.0
C#CC[C@@H](O)/C=C\CCO	0.8

**C17H24O3S (±0.9 kcal/mol)**

isomer	relative enthalpy (kcal/mol)
CO[C@@H]1CC[C@@H](C(=O)O)[C@@H](S)[C@@H]1CCCc1ccccc1	0.0
COC(=O)[C@@H](O[C@@H]1CCCC[C@@H](C)C1)Sc1ccccc1	18.3
CC[C@@H](c1cccc(CCO)c1C(=O)OC)[C@H]1CC[C@@H]1S	22.5
CC(C)(C)c1cc(C#C[C@@H]2CC[C@@H](CS(C)(=O)=O)C2)co1	58.2

**C13H21N3S3 (±0.3 kcal/mol)**

isomer	relative enthalpy (kcal/mol)
CNc1nnsc1CCC[C@@H]1CCS[C@@H]2SCC[C@H]12	0.0
CNc1nnsc1CCC[C@@H]1CCS[C@@H]2SCC[C@@H]12	0.9
CNc1nnsc1CCC[C@@H]1CCS[C@H]2SCC[C@@H]12	2.0
CNc1nnsc1CCC[C@@H]1CCS[C@H]2SCC[C@H]12	3.4

**C6H11N3O2 (±0.5 kcal/mol)**

isomer	relative enthalpy (kcal/mol)
C=CCNC(=O)[C@@H](N)C(N)=O	0.0
CC(=O)N[C@@](O)(C#N)CCN	9.7
CC(=O)N[C@@]1(C=O)C[N@@]1CN	37.6
NC(=O)[C@@H]1CCN[C@H]1/C=N/O	41.6
CCC[C@@H](O)CC(=O)N=[N+]=[N-]	44.0
CC(C)Nc1onc(O)c1N	45.7

**C12H19N7O3 (±0.3 kcal/mol)**

isomer	relative enthalpy (kcal/mol)
O=C(N[C@@]1([N+](=O)[O-])CCNCNC1)[C@H]1CCCc2nn[nH]c21	0.0
O=C(N[C@@]1([N+](=O)[O-])CCNCNC1)[C@@H]1CCCc2nn[nH]c21	1.2

**C13H22N2O5S3 (±0.3 kcal/mol)**

isomer	relative enthalpy (kcal/mol)
CS[C@@H]1[C@@H]2[C@H](CCCCS[C@H]2C=O)CC[C@]1([N+](=O)[O-])S(N)(=O)=O	0.0
CS[C@@H]1[C@@H]2[C@@H](CCCCS[C@@H]2C=O)CC[C@@]1([N+](=O)[O-])S(N)(=O)=O	0.8
CS[C@@H]1[C@@H]2[C@H](CCCCS[C@H]2C=O)CC[C@@]1([N+](=O)[O-])S(N)(=O)=O	2.6
CS[C@@H]1[C@@H]2[C@H](CCCCS[C@@H]2C=O)CC[C@@]1([N+](=O)[O-])S(N)(=O)=O	3.6

**C4H9BO4S (±0.2 kcal/mol)**

isomer	relative enthalpy (kcal/mol)
C[S@@](=O)/C=C\OCB(O)O	0.0
C[S@@](=O)/C=C/OCB(O)O	1.7

**C8H11F (±0.4 kcal/mol)**

isomer	relative enthalpy (kcal/mol)
C=C[C@@H]1CCC=C1CF	0.0
F[C@@H]1CCC=C1C1CC1	2.6
C#C[C@H]1CC[C@H](F)CC1	4.8
CC/C=C/C=C/C=C\F	6.7
C=C(C)C1=C[C@@H](CF)C1	15.1
F[C@@H]1C=C(C2CCC2)C1	24.8
FCCC#CC1CCC1	30.9